Proton affinities, computed (isolated molecules, 298.15 K, from a machine-learned potential, ±0.5 kcal/mol):

CC(C)(C)C(C)(C)CCO:

ion formed	atom	proton affinity (kcal/mol)
CC(C)(C)C(C)(C)CC[OH2+]	O	190.9

CC(C)(C)C(C)(C)CN:

ion formed	atom	proton affinity (kcal/mol)
CC(C)(C)C(C)(C)C[NH3+]	N	224.1

CC(C)(C)C(C)(C)CO:

ion formed	atom	proton affinity (kcal/mol)
CC(C)(C)C(C)(C)C[OH2+]	O	192.6

CC(C)(C)C(C)(C)CS:

ion formed	atom	proton affinity (kcal/mol)
CC(C)(C)C(C)(C)C[SH2+]	S	195.2